## Reaction thermochemistry (calculated, isolated molecules, 298.15 K, ±0.7 kcal/mol)

reaction: reaction enthalpy (kcal/mol)
COCCC(=O)OCB(O)O + chlorine (ClCl) -> COCCC(=O)OC(Cl)B(O)O + hydrogen chloride (Cl): -26.3
COCCC(=O)OCB(O)O + chlorine (ClCl) -> O=C(CCOCCl)OCB(O)O + hydrogen chloride (Cl): -28.9
C=CC(Cc1ccccc1)OC=CNC(C)=O + hydrogen bromide (Br) -> C=CC(Cc1ccccc1)OC(Br)CNC(C)=O: -16.4
C=CC(Cc1ccccc1)OC=CNC(C)=O + methane (C) -> ethylene (C=C) + CC(=O)NC=COC(C)Cc1ccccc1: 4.1
NCC1CCCCC1N + chlorine (ClCl) -> NCC1CC(Cl)CCC1N + hydrogen chloride (Cl): -31.9
NCC1CCCCC1N + methane (C) -> CC1CCCCC1N + methylamine (CN): 4.6
N#CCPCCl + water (O) -> N#CCPCO + hydrogen chloride (Cl): 6.4
N#CCPCCl + chlorine (ClCl) -> N#CCPC(Cl)Cl + hydrogen chloride (Cl): -25.2
CC(=O)C1CCC(N)CC1C(F)(F)F + methylamine (CN) -> CN=C(C)C1CCC(N)CC1C(F)(F)F + water (O): 0.2
CC(=O)C1CCC(N)CC1C(F)(F)F + methanol (CO) -> COC(C)(O)C1CCC(N)CC1C(F)(F)F: -3.8
NC(=O)CN(C=O)CC1CCC1 + water (O) -> NC(=O)CNCC1CCC1 + formic acid (O=CO): 10.2
NC(=O)CN(C=O)CC1CCC1 + chlorine (ClCl) -> NC(=O)CN(C=O)C(Cl)C1CCC1 + hydrogen chloride (Cl): -31.8